Computed proton affinities (gas phase, 298.15 K, ±2 kJ/mol)

**Nc1nc(O)ns1**

ion formed        atom  proton affinity (kJ/mol)
Nc1nc(O)[nH+]s1   N     902.9
Nc1[nH+]c(O)ns1   N     893.3
[NH3+]c1nc(O)ns1  N     789.0
Nc1nc([OH2+])ns1  O     726.3

**COC(=O)CC(O)CC1CC1**

ion formed              atom  proton affinity (kJ/mol)
COC(=[OH+])CC(O)CC1CC1  O     882.2